Computed effects of one substituent (isolated molecules, 298.15 K, from a machine-learned potential, ±2 kJ/mol):

**Bond dissociation enthalpy**

substituent: molecule | product | bond dissociation enthalpy (kJ/mol)
hydroxy: CC(=O)OCC(=O)C(O)O | CC(=O)OCC(=O)[CH]O + [OH] | 346
methoxycarbonyl: COC(=O)C(O)C(=O)COC(C)=O | COC(=O)[CH]C(=O)COC(C)=O + [OH] | 369
ethyl: CCC(O)C(=O)COC(C)=O | CC[CH]C(=O)COC(C)=O + [OH] | 372
H: CC(=O)OCC(=O)CO | [CH2]C(=O)COC(C)=O + [OH] | 375
carbamoyl: CC(=O)OCC(=O)C(O)C(N)=O | CC(=O)OCC(=O)[CH]C(N)=O + [OH] | 380
hydroxymethyl: CC(=O)OCC(=O)C(O)CO | CC(=O)OCC(=O)[CH]CO + [OH] | 385

**Proton affinity**

substituent: molecule | product | proton affinity (kJ/mol)
chloro: NC(O)(Cl)C[SiH3] | [NH3+]C(O)(Cl)C[SiH3] | 869
trifluoromethoxy: NC(O)(C[SiH3])OC(F)(F)F | [NH3+]C(O)(C[SiH3])OC(F)(F)F | 870
H: NC(O)C[SiH3] | [NH3+]C(O)C[SiH3] | 898
carbamoyl: NC(=O)C(N)(O)C[SiH3] | NC(=O)C([NH3+])(O)C[SiH3] | 902
cyclopropyl: NC(O)(C[SiH3])C1CC1 | [NH3+]C(O)(C[SiH3])C1CC1 | 927
4-methoxyphenyl: COc1ccc(C(N)(O)C[SiH3])cc1 | COc1ccc(C([NH3+])(O)C[SiH3])cc1 | 932

nitro: O=[N+]([O-])CNc1cccc(-c2ccccc2)c1 | O=[N+]([O-])C[NH2+]c1cccc(-c2ccccc2)c1 | 850
bromo: BrCNc1cccc(-c2ccccc2)c1 | BrC[NH2+]c1cccc(-c2ccccc2)c1 | 875
chloro: ClCNc1cccc(-c2ccccc2)c1 | ClC[NH2+]c1cccc(-c2ccccc2)c1 | 877
trifluoromethyl: FC(F)(F)CNc1cccc(-c2ccccc2)c1 | FC(F)(F)C[NH2+]c1cccc(-c2ccccc2)c1 | 883
hydroxy: OCNc1cccc(-c2ccccc2)c1 | OC[NH2+]c1cccc(-c2ccccc2)c1 | 908
methylthio: CSCNc1cccc(-c2ccccc2)c1 | CSC[NH2+]c1cccc(-c2ccccc2)c1 | 910
ethynyl: C#CCNc1cccc(-c2ccccc2)c1 | C#CC[NH2+]c1cccc(-c2ccccc2)c1 | 915
methoxycarbonyl: COC(=O)CNc1cccc(-c2ccccc2)c1 | COC(=O)C[NH2+]c1cccc(-c2ccccc2)c1 | 924
acetyl: CC(=O)CNc1cccc(-c2ccccc2)c1 | CC(=O)C[NH2+]c1cccc(-c2ccccc2)c1 | 926
ethyl: CCCNc1cccc(-c2ccccc2)c1 | CCC[NH2+]c1cccc(-c2ccccc2)c1 | 936
tert-butyl: CC(C)(C)CNc1cccc(-c2ccccc2)c1 | CC(C)(C)C[NH2+]c1cccc(-c2ccccc2)c1 | 944
acetamido: CC(=O)NCNc1cccc(-c2ccccc2)c1 | CC(=O)NC[NH2+]c1cccc(-c2ccccc2)c1 | 947